# Calculated heats of reaction (isolated molecules, 298.15 K, ±0.9 kcal/mol)

reaction: ΔH (kcal/mol) | ΔG (kcal/mol)
- COC(=O)CC(=O)c1cccc(C=O)c1 + ClCl (chlorine) → COC(=O)CC(=O)c1ccc(Cl)c(C=O)c1 + Cl (hydrogen chloride): -27.2 | -26.6
- COC(=O)CC(=O)c1cccc(CN)c1 + CO (methanol) → COC(=O)CC(O)(OC)c1cccc(CN)c1: -9.2 | 4.5